Enthalpies of isomers (calculated, gas phase, 298.15 K)

C7H13NOS (±0.8 kJ/mol):

isomer                    enthalpy above the lowest of these (kJ/mol)
C1C[C@@H]2CSCOC[C@@H]2N1  0
C1C[C@@H]2CSCOC[C@H]2N1   7

C10H17NO (±0.9 kJ/mol):

isomer                            enthalpy above the lowest of these (kJ/mol)
C=C(C)[C@@H]1CC[C@H](N(C)C)C1=O   0
C=C(C)[C@@H]1CC[C@@H](N(C)C)C1=O  0

C12H14FN (±1 kJ/mol):

isomer                            enthalpy above the lowest of these (kJ/mol)
Fc1ccc([C@@H]2N[C@H]2C2CCC2)cc1   0
Fc1ccc([C@@H]2N[C@@H]2C2CCC2)cc1  0

C11H17N3O (±3 kJ/mol):

isomer                           enthalpy above the lowest of these (kJ/mol)
CNc1cc2c(c(N)c1OC)[C@@H](C)CN2   104
O[C@@H](c1ccnnc1)[C@@H]1CCCCCN1  196
O=C(Cc1ncn[nH]1)C1CCCCCC1        76
O[C@@H](c1ccccn1)[C@H]1CCNCCN1   129
CC(=O)N[C@@H]1CCc2ncn(C)c2CC1    0

C11H13N5O2S2 (±1.3 kJ/mol):

isomer                                      enthalpy above the lowest of these (kJ/mol)
NS(=O)(=O)[C@@H]1CCC[C@H]1Sc1cc2nncnc2cn1   0
NS(=O)(=O)[C@@H]1CCC[C@@H]1Sc1cc2nncnc2cn1  5

C13H20N6O2S (±1.3 kJ/mol):

isomer                                                  enthalpy above the lowest of these (kJ/mol)
CN[C@@H]1C[C@@](NC(=O)c2nccnn2)(OC)[C@@H]2CSC[C@H]2N1   36
CN[C@@H]1C[C@@](NC(=O)c2nccnn2)(OC)[C@@H]2CSC[C@@H]2N1  0
CN[C@@H]1C[C@@](NC(=O)c2nccnn2)(OC)[C@H]2CSC[C@H]2N1    10
CN[C@@H]1C[C@@](NC(=O)c2nccnn2)(OC)[C@H]2CSC[C@@H]2N1   14

C9H11NO3S (±1 kJ/mol):

isomer                            enthalpy above the lowest of these (kJ/mol)
CS(=O)(=O)[C@@H](O)/C=C\c1ccncc1  10
CS(=O)(=O)[C@@H](O)/C=C/c1ccncc1  0

C11H10O (±0.9 kJ/mol):

isomer                enthalpy above the lowest of these (kJ/mol)
C#CC/C(O)=C/c1ccccc1  0
C#CC/C(O)=C\c1ccccc1  11